Geometry of Nc1ccc([C@@H]2CC[C@H]2C(F)(F)F)cc1, C11H12F3N, calculated (isolated molecules, Å, at the energy minimum)

27
C11H12F3N
N -3.9840 0.9958 1.9938
C -2.7221 0.7743 1.4363
C -1.5682 0.8973 2.2092
C -0.3152 0.7345 1.6327
C -0.1683 0.4484 0.2773
C 1.1882 0.2626 -0.3248
C 1.5772 0.9913 -1.6372
C 2.3690 -0.2647 -2.0625
C 1.5261 -1.0649 -1.0518
C 2.1955 -2.1436 -0.2589
F 3.2982 -1.7051 0.3668
F 2.5732 -3.1681 -1.0384
F 1.3836 -2.6393 0.6837
C -1.3296 0.3297 -0.4882
C -2.5865 0.4895 0.0756
H -4.0304 0.8273 2.9849
H -4.7343 0.5293 1.5119
H -1.6527 1.1242 3.2643
H 0.5671 0.8278 2.2529
H 1.9542 0.4510 0.4288
H 0.7036 1.1431 -2.2693
H 2.1173 1.9295 -1.5415
H 3.4078 -0.2089 -1.7430
H 2.3248 -0.5741 -3.1026
H 0.6372 -1.4952 -1.5121
H -1.2601 0.1085 -1.5463
H -3.4715 0.3997 -0.5414

Rotational constants (GHz): 1.217, 0.316, 0.289